Reaction enthalpies from bond strengths, calculated (isolated molecules, 298.15 K, bond dissociation enthalpies in kcal/mol, ±0.4 kcal/mol)

CC(O)CC(F)(F)F + C -> CO + CCCC(F)(F)F; broken O-C in CC(O)CC(F)(F)F 95.4, C-H in C 104.7; formed O-C in CO 91.8, C-H in CCCC(F)(F)F 99.5; ΔH 200.1 - 191.3 = 8.8 kcal/mol

CC(O)CS + BrBr -> Br + CC(O)(Br)CS; broken H-C in CC(O)CS 93.4, Br-Br in BrBr 46.0; formed H-Br in Br 87.2, C-Br in CC(O)(Br)CS 69.6; ΔH 139.4 - 156.8 = -17.4 kcal/mol

CC(S)CBr + [H][H] -> CCCBr + S; broken C-S in CC(S)CBr 70.8, H-H in [H][H] 104.1; formed C-H in CCCBr 95.6, S-H in S 90.9; ΔH 174.9 - 186.5 = -11.6 kcal/mol

CC(S)CC1CC1 + Cl -> CC(S)(Cl)CC1CC1 + [H][H]; broken C-H in CC(S)CC1CC1 92.8, Cl-H in Cl 103.0; formed C-Cl in CC(S)(Cl)CC1CC1 77.9, H-H in [H][H] 104.1; ΔH 195.8 - 182.0 = 13.8 kcal/mol